Reaction thermochemistry (computed, isolated molecules, 298.15 K, ±0.8 kcal/mol)

reaction                                                                                                                     type                                             ΔH (kcal/mol)  Gibbs energy of reaction (kcal/mol)
NCc1nc2ccc(S)cc2[nH]1 + ClCl (chlorine) ⇌ NC(Cl)c1nc2ccc(S)cc2[nH]1 + Cl (hydrogen chloride)                                 chlorination of a saturated carbon               -31.6          -30.8
NCc1nc2ccc(S)cc2[nH]1 + O[N+](=O)[O-] (nitric acid) ⇌ NCc1nc2cc([N+](=O)[O-])c(S)cc2[nH]1 + O (water)                        nitration of the aromatic ring with nitric acid  -27.9          -25.6
NCc1nc2ccc(S)cc2[nH]1 + C (methane) ⇌ CN (methylamine) + Cc1nc2ccc(S)cc2[nH]1                                                exchange of groups with methane                  5.5            3.1
NCc1nc2ccc(S)cc2[nH]1 + ClCl (chlorine) ⇌ NCc1nc2cc(Cl)c(S)cc2[nH]1 + Cl (hydrogen chloride)                                 chlorination of the aromatic ring                -28.7          -27.9
NCc1nc2ccc(S)cc2[nH]1 + ClCl (chlorine) ⇌ NCc1nc2c(Cl)cc(S)cc2[nH]1 + Cl (hydrogen chloride)                                 chlorination of the aromatic ring                -28.3          -27.8
NCc1nc2ccc(S)cc2[nH]1 + O[N+](=O)[O-] (nitric acid) ⇌ NCc1nc2c([N+](=O)[O-])cc(S)cc2[nH]1 + O (water)                        nitration of the aromatic ring with nitric acid  -26.0          -24.7
NCc1nc2ccc([N+](=O)[O-])cc2[nH]1 + 3 [H][H] (hydrogen) ⇌ NCc1nc2ccc(N)cc2[nH]1 + 2 O (water)                                 reduction of the nitro group with hydrogen       -106.4         -103.4
NCc1nc2ccc([N+](=O)[O-])cc2[nH]1 + O[N+](=O)[O-] (nitric acid) ⇌ NCc1nc2ccc([N+](=O)[O-])c([N+](=O)[O-])c2[nH]1 + O (water)  nitration of the aromatic ring with nitric acid  -20.4          -18.8
NCc1nc2ccc([N+](=O)[O-])cc2[nH]1 + C (methane) ⇌ CN (methylamine) + Cc1nc2ccc([N+](=O)[O-])cc2[nH]1                          exchange of groups with methane                  5.8            3.2
NCc1nc2ccc([N+](=O)[O-])cc2[nH]1 + O[N+](=O)[O-] (nitric acid) ⇌ NCc1nc2c([N+](=O)[O-])cc([N+](=O)[O-])cc2[nH]1 + O (water)  nitration of the aromatic ring with nitric acid  -23.8          -22.5
NCc1nc2ccc([N+](=O)[O-])cc2[nH]1 + ClCl (chlorine) ⇌ NCc1nc2c(Cl)cc([N+](=O)[O-])cc2[nH]1 + Cl (hydrogen chloride)           chlorination of the aromatic ring                -27.3          -26.8
NCc1nc2ccc([N+](=O)[O-])cc2[nH]1 + ClCl (chlorine) ⇌ NC(Cl)c1nc2ccc([N+](=O)[O-])cc2[nH]1 + Cl (hydrogen chloride)           chlorination of a saturated carbon               -30.5          -29.9
NCc1nc2ccc([N+](=O)[O-])cc2[nH]1 + ClCl (chlorine) ⇌ NCc1nc2cc(Cl)c([N+](=O)[O-])cc2[nH]1 + Cl (hydrogen chloride)           chlorination of the aromatic ring                -21.2          -20.8
NCc1nc2ccccc2[nH]1 + ClCl (chlorine) ⇌ NCc1nc2ccc(Cl)cc2[nH]1 + Cl (hydrogen chloride)                                       chlorination of the aromatic ring                -29.3          -28.9
NCc1nc2ccccc2[nH]1 + O[N+](=O)[O-] (nitric acid) ⇌ NCc1nc2c([N+](=O)[O-])cccc2[nH]1 + O (water)                              nitration of the aromatic ring with nitric acid  -26.6          -25.3
NCc1nc2ccccc2[nH]1 + ClCl (chlorine) ⇌ NC(Cl)c1nc2ccccc2[nH]1 + Cl (hydrogen chloride)                                       chlorination of a saturated carbon               -31.7          -31.1
NCc1nc2ccccc2[nH]1 + ClCl (chlorine) ⇌ NCc1nc2cccc(Cl)c2[nH]1 + Cl (hydrogen chloride)                                       chlorination of the aromatic ring                -30.0          -29.6
NCc1nc2ccccc2[nH]1 + O[N+](=O)[O-] (nitric acid) ⇌ NCc1nc2cccc([N+](=O)[O-])c2[nH]1 + O (water)                              nitration of the aromatic ring with nitric acid  -33.3          -31.8
NCc1nc2ccccc2[nH]1 + C (methane) ⇌ CN (methylamine) + Cc1nc2ccccc2[nH]1                                                      exchange of groups with methane                  5.5            3.0